## Conformers of c1ccc(OCc2cnsc2)cc1, computed (isolated molecules, atoms numbered as in the SMILES, hydrogens last, from a machine-learned potential, ±0.4 kJ/mol)

| conformer | shape | relative energy (kJ/mol) |
| --- | --- | --- |
| 1 | C3-C4-O5-C6 -178°; C4-O5-C6-C7 -75°; O5-C6-C7-C8 160° | 0.0 |
| 2 | C3-C4-O5-C6 175°; C4-O5-C6-C7 -71°; O5-C6-C7-C8 -36° | 1.5 |
| 3 | C3-C4-O5-C6 -1°; C4-O5-C6-C7 -180°; O5-C6-C7-C8 90° | 1.7 |
| 4 | C3-C4-O5-C6 -2°; C4-O5-C6-C7 -178°; O5-C6-C7-C8 -108° | 2.3 |
| 5 | C3-C4-O5-C6 69°; C4-O5-C6-C7 66°; O5-C6-C7-C8 72° | 6.0 |